Computed bond lengths and angles of C[Si](C)(COC(F)(F)F)[C@H]1CCOC1 (gas phase, atoms numbered as in the SMILES, hydrogens last):

bond,length (Å)
C1-Si2,1.862
Si2-C3,1.865
Si2-C4,1.892
C4-O5,1.449
O5-C6,1.336
C6-F7,1.322
C6-F8,1.338
C6-F9,1.339
Si2-C10,1.872
C10-C11,1.535
C11-C12,1.521
C12-O13,1.427
O13-C14,1.428
C14-C10,1.529

angle,value (degrees)
C1-Si2-C3,111.4
C1-Si2-C4,108.3
C1-Si2-C10,111.2
C3-Si2-C4,106.8
C3-Si2-C10,110.3
C4-Si2-C10,108.7
Si2-C4-O5,107.8
C4-O5-C6,115.1
O5-C6-F7,108.4
O5-C6-F8,112.8
O5-C6-F9,112.7
F7-C6-F8,108.2
F7-C6-F9,108.2
F8-C6-F9,106.5